**Electron affinities of radicals, calculated (gas phase, 298.15 K, from a machine-learned potential, ±0.5 kcal/mol)**

radical	anion	electron affinity (kcal/mol)
[NH]CC(=O)CON=O	[NH-]CC(=O)CON=O	40.4
N[CH]C(=O)CON=O	N[CH-]C(=O)CON=O	34.8
NCC(=O)[CH]ON=O	NCC(=O)[CH-]ON=O	49.9
N[CH]C(=O)C[N+](=O)[O-]	N[CH-]C(=O)C[N+](=O)[O-]	39.4
NC[CH]C(=O)CC=O	NC[CH-]C(=O)CC=O	55.2
NCCC(=O)[CH]C=O	NCCC(=O)[CH-]C=O	69.6
[NH]CCC(=O)CCN	[NH-]CCC(=O)CCN	25.4
NC[CH]C(=O)CCN	NC[CH-]C(=O)CCN	45.4
[NH]CCC(=O)CN	[NH-]CCC(=O)CN	29.6
NC[CH]C(=O)CN	NC[CH-]C(=O)CN	47.0
N[CH]C(=O)CCN	N[CH-]C(=O)CCN	30.5
[NH]CC(=O)CCN	[NH-]CC(=O)CCN	32.7
O=C([CH]CO)CCCO	O=C([CH-]CO)CCCO	61.7
[O]CCC(=O)CCCO	O=C(CC[O-])CCCO	69.5
O=C([CH]CCO)CCO	O=C([CH-]CCO)CCO	56.9
[O]CCCC(=O)CCO	O=C(CCO)CCC[O-]	66.5
O=C([CH]CO)CCCl	O=C([CH-]CO)CCCl	57.6
[O]CCC(=O)CCCl	O=C(CC[O-])CCCl	60.3
O=C([CH]Cl)CC1CC1	O=C([CH-]Cl)CC1CC1	49.4
O=C([CH]C1CC1)CCl	O=C([CH-]C1CC1)CCl	44.8